## Isomers (computed, isolated molecules, 298.15 K)

### C3H2BrN3O2 (±1.7 kJ/mol)

isomer	enthalpy above the lowest of these (kJ/mol)
O=[N+]([O-])c1cc(Br)[nH]n1	147
O=[N+]([O-])c1cc(Br)n[nH]1	144
O=[N+]([O-])c1nc(Br)c[nH]1	97
O=[N+]([O-])c1c[nH]c(Br)n1	92
NC(=O)c1nonc1Br	0

### C10H19NO2S3 (±3 kJ/mol)

isomer	enthalpy above the lowest of these (kJ/mol)
CC[C@@]1(C[N+](=O)[O-])CSCSCC[C@]1(C)S	253
O=S(=O)([C@@H]1CCCSNC1)[C@@H]1CCCCS1	16
CS(=O)(=O)[C@@H]1CC[C@H]2SCNC[C@@H]2CCS1	0

### C11H21F3OSi (±1.1 kJ/mol)

isomer	enthalpy above the lowest of these (kJ/mol)
C[Si](C)(C)[C@@H]1CCCC[C@@H](OC(F)(F)F)C1	1
C[Si](C)(C)[C@@H]1CCCC[C@H](OC(F)(F)F)C1	0

### C6H10O2S (±0.8 kJ/mol)

isomer	enthalpy above the lowest of these (kJ/mol)
C=CC/C=C\S(C)(=O)=O	10
C=CC/C=C/S(C)(=O)=O	0

### C8H8FNO2S (±2 kJ/mol)

isomer	enthalpy above the lowest of these (kJ/mol)
O=[N+]([O-])c1ccc(CSCF)cc1	298
O=C(CCF)O/N=C\c1cccs1	188
O=C(O)[C@@H](S)Nc1ccc(F)cc1	0

### C7H14O3S (±0.9 kJ/mol)

isomer	enthalpy above the lowest of these (kJ/mol)
C[C@@H]1CC[C@H](S(C)(=O)=O)CO1	3
C[C@@H]1CC[C@@H](S(C)(=O)=O)CO1	0

### C7H9N3O2 (±2 kJ/mol)

isomer	enthalpy above the lowest of these (kJ/mol)
CC(C)c1cnc([N+](=O)[O-])nc1	317
CC(=O)Nc1ncc(CO)cn1	0

### C6H12FN (±0.8 kJ/mol)

isomer	enthalpy above the lowest of these (kJ/mol)
CC(C)C/C=N\CF	20
CC(C)C/C=N/CF	0